**Computed geometry (isolated molecules, Å, at the energy minimum)**

18
C6H7NO4
C 1.14 2.02 -1.34
O 1.91 2.71 -1.96
N -0.21 1.88 -1.63
H -0.12 -3.19 1.70
H 1.96 1.73 0.61
H -1.80 -2.84 2.21
H -0.26 1.05 1.26
H -1.41 -3.08 0.48
C -1.05 -2.70 1.44
H 2.08 0.33 -0.46
H -0.65 2.32 -2.42
C 1.44 1.15 -0.14
C 0.03 -0.89 0.43
O -0.86 -1.28 1.35
O -2.07 0.77 -0.85
O 0.68 -1.65 -0.24
C -0.91 1.06 -0.76
C 0.08 0.61 0.32
SMILES: COC(=O)[C@H]1CC(=O)NC1=O

20
C5H8BNO5
B 0.58 -1.80 0.73
O 0.82 -2.92 0.01
H 0.18 -3.02 -0.71
C -1.25 -1.05 -0.97
N -1.69 0.17 -1.43
O -1.59 2.39 -0.83
C -1.29 1.24 -0.65
H -2.18 0.29 -2.31
H 1.49 2.41 1.19
O 0.98 0.86 -0.08
H -1.41 -1.04 1.12
O 1.32 -1.52 1.84
H -0.46 1.15 1.38
H 2.00 -2.18 2.00
C 1.47 2.17 0.13
H 2.49 2.19 -0.26
O -1.38 -2.10 -1.56
C -0.33 0.67 0.40
C -0.62 -0.83 0.39
H 0.87 2.92 -0.40
SMILES: CO[C@H]1C(=O)NC(=O)[C@H]1B(O)O

21
C7H9NO4
O 2.49 -1.21 -0.58
O -1.50 1.95 1.80
H 1.10 1.35 1.07
C -0.76 -1.38 1.10
O -1.07 -2.54 1.07
N -1.56 -0.34 1.55
C 0.58 -0.76 0.73
H -0.04 -2.80 -1.23
H -0.33 -1.19 -1.89
C 0.45 -1.90 -1.60
C 0.30 0.74 0.65
H 0.98 2.94 -0.61
H -2.48 -0.50 1.93
C -1.00 0.91 1.43
O 0.06 1.08 -0.70
H 1.08 -2.14 -2.45
H -0.09 2.61 -2.00
C 1.29 -1.30 -0.52
H -0.79 2.95 -0.40
C 0.03 2.48 -0.93
H 1.26 -0.95 1.57
SMILES: CO[C@H]1C(=O)NC(=O)[C@H]1C(C)=O

21
C7H9NO4
H 3.21 -1.70 1.35
N -1.34 -1.36 -1.24
H -2.41 2.27 0.70
O -2.89 0.18 -0.53
C -1.77 -0.26 -0.52
C -0.42 1.76 0.14
H -1.25 3.64 0.71
H -1.23 2.40 2.00
H 1.21 0.07 -0.93
O 0.43 2.24 -0.57
C -0.57 0.25 0.27
C -1.39 2.59 0.93
C 0.62 -0.55 -0.25
O 1.39 -1.01 0.82
H 3.23 -0.57 -0.03
H -1.97 -1.92 -1.79
O 0.53 -2.66 -1.50
H -0.75 -0.01 1.31
C -0.00 -1.68 -1.07
C 2.70 -1.41 0.44
H 2.67 -2.25 -0.25
SMILES: CO[C@H]1C(=O)NC(=O)[C@@H]1C(C)=O

25
C8H13NO3
H -1.93 1.56 -2.53
H -2.43 -0.64 -1.44
C -0.91 1.52 -2.16
C 0.71 0.05 1.08
C -0.29 -0.08 3.20
C -0.84 0.69 -0.88
H 0.98 1.70 -0.33
O 1.92 0.03 -2.28
O 1.14 -2.33 1.54
O -0.48 0.12 1.80
H 0.39 0.68 3.60
H 0.10 -1.07 3.41
C -1.39 -0.71 -1.11
H -1.45 1.18 -0.12
H 1.52 0.54 1.63
C 1.50 -0.19 -1.17
H -1.27 0.04 3.65
N 1.75 -1.36 -0.46
H 2.23 -2.15 -0.86
H -0.84 -1.23 -1.89
H -1.37 -1.31 -0.20
H -0.28 1.09 -2.94
C 0.60 0.68 -0.32
H -0.57 2.54 -1.99
C 1.19 -1.38 0.80
SMILES: CO[C@H]1C(=O)NC(=O)[C@H]1C(C)C

23
C8H11NO3
H -0.41 -1.86 3.07
H -0.12 -0.15 3.46
H 0.26 -1.64 -3.33
O 2.41 0.93 -1.45
C -0.19 -0.82 -2.79
H -1.74 -2.13 -1.87
C 0.14 0.50 -0.60
H 0.48 -1.64 -0.85
O -0.05 -0.72 1.45
H 2.60 2.18 0.85
C 0.69 1.55 1.50
H -1.67 -0.65 2.74
C -0.28 0.55 0.87
H -1.32 0.86 1.03
C -1.38 -1.12 -1.92
N 1.75 1.67 0.63
O 0.60 2.09 2.58
C -0.04 -0.81 -1.29
C 1.57 1.01 -0.58
H -2.15 -0.36 -1.84
H -0.43 1.27 -1.13
C -0.59 -0.84 2.76
H -0.15 0.13 -3.30
SMILES: CO[C@H]1C(=O)NC(=O)[C@H]1C1CC1